## Conformers (calculated, gas phase, atoms numbered as in the SMILES, hydrogens last, ±0.1 kcal/mol)

### CO/C=N/OC(=O)CC(C)=O

conformer  shape                                                                                    energy above the lowest (kcal/mol)
1          C1-O2-C3-N4 0°; C3-N4-O5-C6 176°; N4-O5-C6-O7 176°; O5-C6-C8-C9 63°; C6-C8-C9-C10 35°    0.00
2          C1-O2-C3-N4 0°; C3-N4-O5-C6 -170°; N4-O5-C6-O7 1°; O5-C6-C8-C9 -106°; C6-C8-C9-C10 -74°  0.57
3          C1-O2-C3-N4 0°; C3-N4-O5-C6 174°; N4-O5-C6-O7 0°; O5-C6-C8-C9 87°; C6-C8-C9-C10 57°      0.83
4          C1-O2-C3-N4 0°; C3-N4-O5-C6 -168°; N4-O5-C6-O7 3°; O5-C6-C8-C9 178°; C6-C8-C9-C10 -64°   0.88
5          C1-O2-C3-N4 0°; C3-N4-O5-C6 -172°; N4-O5-C6-O7 2°; O5-C6-C8-C9 -178°; C6-C8-C9-C10 69°   0.91

### CO/C=N\OC(=O)CC(C)=O

conformer  shape                                                                                       energy above the lowest (kcal/mol)
1          C1-O2-C3-N4 -25°; C3-N4-O5-C6 149°; N4-O5-C6-O7 176°; O5-C6-C8-C9 -66°; C6-C8-C9-C10 166°   0.00
2          C1-O2-C3-N4 -177°; C3-N4-O5-C6 174°; N4-O5-C6-O7 179°; O5-C6-C8-C9 -65°; C6-C8-C9-C10 155°  0.25
3          C1-O2-C3-N4 -179°; C3-N4-O5-C6 176°; N4-O5-C6-O7 -3°; O5-C6-C8-C9 169°; C6-C8-C9-C10 70°    0.37

### CSc1cc(C(=O)O)oc1[N+](=O)[O-]

conformer  shape                                                                       energy above the lowest (kcal/mol)
1          C1-S2-C3-C4 0°; C4-C5-C6-O7 179°; C5-C6-O8-H18 180°; O9-C10-N11-O12 0°      0.00
2          C1-S2-C3-C4 124°; C4-C5-C6-O7 1°; C5-C6-O8-H18 180°; O9-C10-N11-O12 0°      2.35
3          C1-S2-C3-C4 124°; C4-C5-C6-O7 -178°; C5-C6-O8-H18 180°; O9-C10-N11-O12 -1°  2.63
4          C1-S2-C3-C4 125°; C4-C5-C6-O7 1°; C5-C6-O8-H18 0°; O9-C10-N11-O12 -1°       4.36

### CN(C)C(=C=O)Cc1ccc([N+](=O)[O-])cc1

conformer  shape                                                                       energy above the lowest (kcal/mol)
1          C1-N2-C4-C5 55°; N2-C4-C7-C8 -61°; C4-C7-C8-C9 -84°; C10-C11-N12-O13 179°   0.00
2          C1-N2-C4-C5 92°; N2-C4-C7-C8 -63°; C4-C7-C8-C9 -42°; C10-C11-N12-O13 -178°  0.49
3          C1-N2-C4-C5 33°; N2-C4-C7-C8 -179°; C4-C7-C8-C9 87°; C10-C11-N12-O13 0°     0.61

### C1CO[C@@H]2NCO[C@@H]3CC[C@@]32C1

conformer  shape                                                                                                                                      energy above the lowest (kcal/mol)
1          N5 on C4 equatorial; C10 on C11 axial; C8 on C11 equatorial; O3 on C4 equatorial; C9 on C8 axial; C10 on C11 axial; C12 on C11 equatorial  0.00
2          differs in other angles                                                                                                                    2.50
3          differs in other angles                                                                                                                    5.43
4          differs in other angles                                                                                                                    7.70

### C1CO[C@@H]2NCO[C@@H]3CC[C@]32C1

conformer  shape                                                                                                                                      energy above the lowest (kcal/mol)
1          N5 on C4 axial; C10 on C11 axial; C8 on C11 equatorial; O3 on C4 equatorial; C9 on C8 equatorial; C10 on C11 equatorial; C12 on C11 axial  0.00
2          differs in other angles                                                                                                                    2.49
3          differs in other angles                                                                                                                    2.57